# Computed binding of pairs of molecules (isolated molecules, best geometry found, against the relaxed molecules far apart, from a machine-learned potential, ±0.1 kcal/mol)

{"pair": "C#N with CBr", "energy_gained_on_contact_kcal_per_mol": 3.2}

8
C#N and CBr, energy gained on contact 3.2 kcal/mol
C -2.167 0.275 -0.514
N -2.250 -0.503 0.334
H -2.073 0.994 -1.295
C 1.306 -0.285 0.437
Br 1.218 1.027 -0.987
H 1.782 0.192 1.284
H 1.892 -1.117 0.072
H 0.291 -0.584 0.669